## Conformers (calculated, gas phase, atoms numbered as in the SMILES, hydrogens last, ±0.1 kcal/mol)

### COC(=O)Cc1nccc2c(F)c(OC)ccc12

conformer: shape | relative energy (kcal/mol)
1: C1-O2-C3-O4 1°; O2-C3-C5-C6 57°; C3-C5-C6-N7 -114°; C11-C13-O14-C15 -180° | 0.00
2: C1-O2-C3-O4 -1°; O2-C3-C5-C6 -59°; C3-C5-C6-N7 113°; C11-C13-O14-C15 179° | 0.01
3: C1-O2-C3-O4 1°; O2-C3-C5-C6 175°; C3-C5-C6-N7 -106°; C11-C13-O14-C15 177° | 0.57
4: C1-O2-C3-O4 0°; O2-C3-C5-C6 162°; C3-C5-C6-N7 -104°; C11-C13-O14-C15 179° | 0.61
5: C1-O2-C3-O4 2°; O2-C3-C5-C6 -159°; C3-C5-C6-N7 -111°; C11-C13-O14-C15 179° | 0.65

### C[S@](=O)/C=C/C=C\S(C)(=O)=O

1: C1-S2-C4-C5 113°; C4-C5-C6-C7 -179°; C6-C7-S8-C9 75° | 0.00
2: C1-S2-C4-C5 113°; C4-C5-C6-C7 179°; C6-C7-S8-C9 79° | 0.00
3: C1-S2-C4-C5 123°; C4-C5-C6-C7 176°; C6-C7-S8-C9 -77° | 0.15
4: C1-S2-C4-C5 -115°; C4-C5-C6-C7 -180°; C6-C7-S8-C9 -97° | 0.82